**Computed conformers of O/N=C/[C@@H]1CCN[C@H]2CCC[C@H]12 (isolated molecules, atoms numbered as in the SMILES, hydrogens last, from a machine-learned potential, ±0.1 kcal/mol)**

| conformer | shape | relative energy (kcal/mol) |
| --- | --- | --- |
| 1 | H13-O1-N2-C3 180°; N2-C3-C4-C5 -121°; C3 on C4 axial; C9 on C8 equatorial; C11 on C12 equatorial | 0.00 |
| 2 | H13-O1-N2-C3 180°; N2-C3-C4-C5 -1°; C3 on C4 axial; C9 on C8 equatorial; C11 on C12 equatorial | 0.36 |
| 3 | H13-O1-N2-C3 180°; N2-C3-C4-C5 -121°; C3 on C4 axial; C9 on C8 equatorial; C11 on C12 equatorial | 0.86 |
| 4 | H13-O1-N2-C3 -179°; N2-C3-C4-C5 112°; C3 on C4 axial; C9 on C8 equatorial; C11 on C12 equatorial | 1.28 |
| 5 | H13-O1-N2-C3 180°; N2-C3-C4-C5 -117° | 5.65 |